Bond dissociation enthalpies (calculated, isolated molecules, 298.15 K, from a machine-learned potential, ±2 kJ/mol)

O=C(OCC(F)F)OCC(F)F:

bond: radicals formed; bond dissociation enthalpy (kJ/mol)
C-O: O=[C]OCC(F)F + [O]CC(F)F; 431.1
C-O: [O]C(=O)OCC(F)F + [CH2]C(F)F; 376.1
C-C: [CH2]OC(=O)OCC(F)F + F[CH]F; 388.0
C-F: O=C(OC[CH]F)OCC(F)F + [F]; 497.9
C-H: O=C(O[CH]C(F)F)OCC(F)F + [H]; 422.3
C-H: O=C(OC[C](F)F)OCC(F)F + [H]; 428.4

CC(=O)Oc1cc(C(C)=O)ccn1:

C-C: [CH3] + CC(=O)c1ccnc(O[C]=O)c1; 388.8
C-O: C[C]=O + CC(=O)c1ccnc([O])c1; 338.1
C-O: CC([O])=O + CC(=O)c1c[c]ncc1; 412.6
C-C: CC(=O)Oc1c[c]ccn1 + C[C]=O; 404.1
C-C: CC(=O)Oc1cc([C]=O)ccn1 + [CH3]; 362.2
C-H: [CH2]C(=O)Oc1cc(C(C)=O)ccn1 + [H]; 412.3
C-H: CC(=O)Oc1[c]c(C(C)=O)ccn1 + [H]; 471.4
C-H: [CH2]C(=O)c1ccnc(OC(C)=O)c1 + [H]; 403.1
C-H: CC(=O)Oc1cc(C(C)=O)[c]cn1 + [H]; 476.6
C-H: CC(=O)Oc1cc(C(C)=O)c[c]n1 + [H]; 455.4

COc1ccc(C(O)C=CCC#N)cc1:

C-O: [CH3] + N#CCC=CC(O)c1ccc([O])cc1; 273.3
C-O: C[O] + N#CCC=CC(O)c1cc[c]cc1; 427.8
C-C: COc1cc[c]cc1 + N#CCC=C[CH]O; 359.1
C-O: COc1ccc([CH]C=CCC#N)cc1 + [OH]; 322.4
C-C: COc1ccc([CH]O)cc1 + [CH]=CCC#N; 369.3
C-C: [CH]=CC(O)c1ccc(OC)cc1 + [CH2]C#N; 398.3
C-C: [CH2]C=CC(O)c1ccc(OC)cc1 + [C]#N; 446.2
C-H: [CH2]Oc1ccc(C(O)C=CCC#N)cc1 + [H]; 408.9
C-H: COc1[c]cc(C(O)C=CCC#N)cc1 + [H]; 471.2
C-H: COc1c[c]c(C(O)C=CCC#N)cc1 + [H]; 471.2
C-H: COc1ccc([C](O)C=CCC#N)cc1 + [H]; 325.4
O-H: COc1ccc(C([O])C=CCC#N)cc1 + [H]; 445.5
C-H: COc1ccc(C(O)[C]=CCC#N)cc1 + [H]; 465.5
C-H: COc1ccc(C(O)C=[C]CC#N)cc1 + [H]; 462.3
C-H: COc1ccc(C(O)C=C[CH]C#N)cc1 + [H]; 339.4

COC(=O)CCc1cccc(S(C)(=O)=O)c1:

C-O: [CH3] + CS(=O)(=O)c1cccc(CCC([O])=O)c1; 370.2
C-O: C[O] + CS(=O)(=O)c1cccc(CC[C]=O)c1; 422.9
C-C: CO[C]=O + [CH2]Cc1cccc(S(C)(=O)=O)c1; 397.6
C-C: [CH2]C(=O)OC + [CH2]c1cccc(S(C)(=O)=O)c1; 314.7
C-C: [CH2]CC(=O)OC + CS(=O)(=O)c1c[c]ccc1; 437.2
C-S: COC(=O)CCc1c[c]ccc1 + C[S](=O)=O; 349.7
C-S: COC(=O)CCc1cccc([S](=O)=O)c1 + [CH3]; 299.9
C-H: [CH2]OC(=O)CCc1cccc(S(C)(=O)=O)c1 + [H]; 417.0
C-H: COC(=O)[CH]Cc1cccc(S(C)(=O)=O)c1 + [H]; 396.2
C-H: COC(=O)C[CH]c1cccc(S(C)(=O)=O)c1 + [H]; 373.6
C-H: COC(=O)CCc1[c]ccc(S(C)(=O)=O)c1 + [H]; 471.4
C-H: COC(=O)CCc1c[c]cc(S(C)(=O)=O)c1 + [H]; 473.0
C-H: COC(=O)CCc1cc[c]c(S(C)(=O)=O)c1 + [H]; 479.4
C-H: [CH2]S(=O)(=O)c1cccc(CCC(=O)OC)c1 + [H]; 436.4
C-H: COC(=O)CCc1[c]c(S(C)(=O)=O)ccc1 + [H]; 473.9

CCCCCCCC#N:

C-C: [CH3] + [CH2]CCCCCC#N; 373.1
C-C: [CH2]C + [CH2]CCCCC#N; 369.5
C-C: [CH2]CC + [CH2]CCCC#N; 370.2
C-C: [CH2]CCC + [CH2]CCC#N; 372.6
C-C: [CH2]CCCC + [CH2]CC#N; 378.3
C-C: [CH2]CCCCC + [CH2]C#N; 348.4
C-C: [CH2]CCCCCC + [C]#N; 507.9
C-H: [CH2]CCCCCCC#N + [H]; 424.5
C-H: C[CH]CCCCCC#N + [H]; 414.6
C-H: CC[CH]CCCCC#N + [H]; 412.8
C-H: CCC[CH]CCCC#N + [H]; 411.5
C-H: CCCC[CH]CCC#N + [H]; 415.6
C-H: CCCCC[CH]CC#N + [H]; 418.7
C-H: CCCCCC[CH]C#N + [H]; 386.8

C=CC(O)CC(=O)CF:

C-C: [CH]=C + O=C(CF)C[CH]O; 401.4
C-O: C=C[CH]CC(=O)CF + [OH]; 341.8
C-C: C=C[CH]O + [CH2]C(=O)CF; 273.4
C-C: [CH2]C(O)C=C + O=[C]CF; 364.1
C-C: C=CC(O)C[C]=O + [CH2]F; 347.7
C-F: [CH2]C(=O)CC(O)C=C + [F]; 432.9
C-H: [CH]=CC(O)CC(=O)CF + [H]; 465.9
C-H: C=[C]C(O)CC(=O)CF + [H]; 456.0
C-H: C=C[C](O)CC(=O)CF + [H]; 335.3
O-H: C=CC([O])CC(=O)CF + [H]; 453.2
C-H: C=CC(O)[CH]C(=O)CF + [H]; 388.9
C-H: C=CC(O)CC(=O)[CH]F + [H]; 375.7